Computed bond strengths of O=CCC(CCO)B(O)O (gas phase, 298.15 K, ±2 kJ/mol)

| bond | radicals formed | bond dissociation enthalpy (kJ/mol) |
| --- | --- | --- |
| B-O | O=CCC([B]O)CCO + hydroxyl radical, [OH] | 634.7 |
| O-H | [O]B(O)C(CC=O)CCO + hydrogen atom, [H] | 481.5 |
| O-H | [O]CCC(CC=O)B(O)O + hydrogen atom, [H] | 438.7 |
| C-B | O=CC[CH]CCO + O[B]O | 423.7 |
| C-H | O=CCC([CH]CO)B(O)O + hydrogen atom, [H] | 407.4 |
| C-O | [CH2]CC(CC=O)B(O)O + hydroxyl radical, [OH] | 399.3 |
| C-H | O=CCC(C[CH]O)B(O)O + hydrogen atom, [H] | 390.6 |
| C-H | O=CC[C](CCO)B(O)O + hydrogen atom, [H] | 384.6 |
| C-H | O=[C]CC(CCO)B(O)O + hydrogen atom, [H] | 370.2 |
| C-H | O=C[CH]C(CCO)B(O)O + hydrogen atom, [H] | 364.6 |
| C-C | [CH2]C(CC=O)B(O)O + [CH2]O | 361.9 |
| C-C | formyl radical, [CH]=O + [CH2]C(CCO)B(O)O | 355.2 |
| C-C | O=CC[CH]B(O)O + [CH2]CO | 354.6 |
| C-C | [CH2]C=O + OCC[CH]B(O)O | 320.6 |